## Computed enthalpies of isomers (isolated molecules, 298.15 K, ±0.013 eV)

### C14H24N2O4

isomer: relative enthalpy (eV)
- O=C(OCO[C@H]1CCOCN1)[C@H]1C[C@H]2CC[C@H]2CCN1: 0.230
- O=C(OCO[C@H]1CCOCN1)[C@H]1C[C@H]2CC[C@@H]2CCN1: 0.000
- O=C(OCO[C@H]1CCOCN1)[C@H]1C[C@@H]2CC[C@H]2CCN1: 0.124
- O=C(OCO[C@H]1CCOCN1)[C@H]1C[C@@H]2CC[C@@H]2CCN1: 0.081

### C4H7FO

- OCC/C=C/F: 1.432
- CCCC(=O)F: 0.000
- CO/C=C/CF: 1.714
- C=CC[C@H](O)F: 0.949
- FC[C@H]1CCO1: 1.842
- O[C@H]1C[C@H]1CF: 1.707
- CCC(=O)CF: 0.741
- C[C@H]1O[C@@H]1CF: 1.778